Geometry (computed, isolated molecules, Å, at the energy minimum)

38
C12H15F3N6OS
C -0.0537 0.5883 -0.2403
H -0.2146 -3.6798 -1.7340
C 1.4881 -2.0108 1.2866
H 0.0685 -0.6329 2.1913
F -3.8734 -0.4288 -2.4566
O 1.5554 2.8016 0.3175
C 1.1735 0.4795 0.6812
C -1.6786 -0.8086 -1.7062
C -2.9908 -0.0911 -1.5074
S 2.0800 6.0058 1.9669
C -0.7151 -0.7518 -0.5222
H 1.5948 -2.6605 2.1545
H 1.2183 -1.5055 -1.2039
N -0.3729 -2.6907 -1.8654
F -2.8176 1.2340 -1.5774
C 1.7485 4.0398 0.7370
C 0.2754 -1.9003 -0.8154
N -3.1682 -3.6060 -0.1227
F -3.5557 -0.3527 -0.3272
N 1.8576 4.3977 1.9967
N 1.8397 5.0169 -0.2263
C 1.0732 -0.6088 1.7604
H -2.1818 -2.5467 -2.9399
N 2.0262 6.1701 0.3172
C -2.6059 -3.0141 -0.9428
H 0.6108 2.0904 2.0131
H -0.2409 -2.9863 0.8128
H 2.3552 1.7959 1.9353
N 0.6127 -2.6995 0.3447
H -1.2850 -1.0570 0.3594
H 1.7493 -0.3452 2.5793
H 0.2487 1.0613 -1.1757
H -0.7873 1.2575 0.2159
H 2.4760 -1.9342 0.8245
C 1.4342 1.8113 1.3514
C -1.7763 -2.3204 -1.9559
H -1.2198 -0.3725 -2.5947
H 2.0512 0.2543 0.0681

Structure: N#C[C@@H]1N[C@@H]2NCC[C@H](COc3nnsn3)C[C@H]2[C@@H]1C(F)(F)F

27
C11H10ClFN4
C 0.8900 -2.7971 0.1290
C -1.3308 4.2493 1.8510
H -2.0230 1.9146 1.0032
H -0.8718 -2.6209 -2.7520
C 1.0268 2.2716 0.0028
C -0.9770 1.8284 1.2801
N 0.1698 -0.0271 0.0604
C -0.2791 -3.0249 -1.9421
N 0.8163 -4.9311 -0.9787
C 0.0884 -4.3667 -1.9420
H -0.2159 -5.0161 -2.7522
H 1.7777 1.9030 0.7017
Cl -0.8942 0.7644 2.6885
F -0.9891 1.6967 -1.0474
C 0.1310 -2.2178 -0.8866
H -0.0376 3.9784 -0.2778
C -0.3325 3.2153 1.5870
H -0.8714 -0.4403 -1.6803
N -2.1416 5.0521 2.0345
N 0.5265 3.5642 0.4555
C -0.2389 -0.7961 -0.8674
C -0.1807 1.3391 0.0454
H 1.4542 2.3290 -0.9941
H 1.7890 -4.6232 0.8061
H 0.2919 3.1004 2.4743
H 1.2205 -2.2011 0.9668
C 1.2014 -4.1443 0.0343

Structure: N#C[C@@H]1NC[C@@](F)(/N=C/c2ccncc2)[C@H]1Cl

27
C11H10ClFN4
H -0.3035 3.1311 -1.0018
C 0.5378 0.7325 -0.3365
C -1.2326 -1.7444 0.1692
C -1.4927 -4.1258 0.2420
H 2.0624 3.0541 0.6847
H -2.2648 -2.8916 -1.3366
C 1.1474 1.6313 -1.4301
C -0.5739 -1.8447 1.3910
N -0.8428 0.5933 -0.6793
C 0.6923 1.5704 0.9609
C -1.5420 -0.4536 -0.4928
H -0.2515 1.5781 1.5031
H 1.4627 1.1217 1.5834
N -0.8579 -4.2318 1.4106
H 0.7375 1.4213 -2.4122
C 1.4494 4.1339 -1.5081
Cl 2.9074 1.4453 -1.4983
H -0.1940 -0.9702 1.8981
H 0.0802 -3.2000 2.9199
C -0.4203 -3.0987 1.9661
H -1.8448 -5.0509 -0.1950
C 0.7733 3.0100 -0.8665
H -2.5604 -0.3927 -0.8732
N 1.9804 5.0248 -2.0174
N 1.0634 2.9370 0.5674
C -1.7215 -2.9161 -0.4016
F 1.2088 -0.4641 -0.2470

Structure: N#C[C@@H]1NC[C@@](F)(/N=C\c2ccncc2)[C@@H]1Cl

15
C5H5F3N2
C -1.1117 0.3243 -0.2533
C 0.8685 1.0630 -0.3105
H -0.5005 1.5454 -1.8618
F 1.0737 -1.8464 0.0582
C -1.2924 -0.7929 -1.1878
C 0.6386 -1.1368 1.0986
H -2.0695 0.5427 0.2132
N -0.4414 1.4998 -0.8534
H 1.4476 0.4427 -0.9964
H -0.1124 0.7573 1.6214
N -1.4562 -1.6190 -1.9804
F 1.6698 -0.9927 1.9406
H 1.4828 1.8679 0.0810
C 0.0984 0.2080 0.7083
F -0.2952 -1.8632 1.7223

Structure: N#C[C@@H]1NC[C@@H]1C(F)(F)F

26
C9H13N3O
C -1.7637 -0.3305 0.8022
H 2.0466 -1.1006 -0.5745
N 0.5969 0.7060 4.8481
H -1.0866 -1.1450 2.5495
N -1.3303 -0.2250 2.2003
C 0.2446 0.6713 3.7484
H -2.1653 0.6407 0.4985
H 0.0138 0.5224 -4.0098
H 0.1970 1.2702 -0.1511
H -0.2353 -1.6963 0.2095
H 2.3238 0.5628 -1.1320
C 1.5637 -0.1849 -0.9158
C -0.1752 0.6365 2.3385
C 0.5525 0.2605 0.1233
C 0.6792 -0.4592 -2.1455
H 1.0105 -1.3419 -2.6955
N 0.9656 0.2101 1.5158
H -1.4202 0.1535 -1.8959
C -0.7750 -0.6818 -1.6082
C 0.6604 0.6837 -3.1269
H 1.7551 0.8235 1.6855
C -0.5989 -0.7088 -0.0940
H -0.5071 1.6481 2.0645
H -1.2266 -1.5902 -1.9999
H -2.5793 -1.0507 0.7562
O 1.2538 1.7254 -2.9912

Structure: N#C[C@@H]1NC[C@H]2C[C@@H](C=O)C[C@@H]2N1

26
C9H13N3O
H -1.7837 -1.9111 -1.4760
H 1.2853 -2.0226 0.2858
C 0.5941 -0.9178 1.7966
H 1.2901 1.5699 -0.9564
C -1.3203 0.2660 -1.5635
H -1.1861 2.3253 -0.8689
C -0.2021 0.9387 0.4338
H 2.7527 -0.5125 -0.7017
N 1.6461 -1.2843 0.8766
H 0.2820 -1.2026 -1.6011
H 0.2466 -1.8150 2.3060
H 0.5715 0.1494 -2.6771
H 2.6338 0.5279 0.7063
H -2.3295 1.3377 0.0512
C 0.1669 -0.1203 -1.7035
C -2.1928 -0.9194 -1.2029
O -3.2789 -0.8271 -0.6886
N 1.5504 0.7357 3.6261
H -1.7264 0.6511 -2.5016
C -1.3671 1.3314 -0.4593
H -1.3213 -0.1809 1.7479
H 0.0877 1.7305 1.1339
C 1.1677 -0.0146 2.8335
N -0.5404 -0.3121 1.1163
C 0.9072 0.6212 -0.5734
C 2.0662 -0.1444 0.0600

Structure: N#C[C@@H]1NC[C@H]2C[C@@H](C=O)C[C@H]2N1